Computed geometry and vibrations (gas phase, Å, at the energy minimum)

NC(=O)[C@H]1SCCC[C@@H](Cl)[C@H]1S(N)(=O)=O, C7H13ClN2O3S2

Vibrational wavenumbers, cm⁻¹: 31, 73, 92, 103, 134, 150, 158, 205, 211, 220, 249, 296, 305, 323, 356, 374, 399, 431, 458, 468, 481, 496, 534, 571, 597, 648, 655, 672, 751, 765, 798, 827, 858, 875, 907, 936, 967, 983, 1021, 1067, 1106, 1120, 1149, 1161, 1179, 1194, 1228, 1241, 1265, 1268, 1305, 1314, 1342, 1350, 1370, 1379, 1393, 1398, 1412, 1472, 1494, 1504, 1611, 1630, 1749, 3038, 3040, 3041, 3042, 3048, 3085, 3096, 3098, 3115, 3453, 3570, 3594, 3705
Zero-point energy: 5.952 eV
Entropy at 298.15 K (vibrations below 60 cm^-1 counted as 60): 514.6 J/(mol K)
Rotational constants (GHz): 0.590, 0.387, 0.366

28
NC(=O)[C@H]1SCCC[C@@H](Cl)[C@H]1S(N)(=O)=O
N 1.462 -2.055 1.156
C 1.580 -0.727 0.942
O 2.014 0.042 1.782
C 1.161 -0.199 -0.429
S 0.824 -1.419 -1.733
C -0.820 -2.109 -1.412
C -1.941 -1.122 -1.127
C -1.851 -0.532 0.282
C -1.163 0.825 0.387
Cl -1.014 1.163 2.151
C 0.135 0.952 -0.408
S 0.921 2.586 -0.272
N 1.503 2.834 1.217
O -0.137 3.523 -0.476
O 2.036 2.510 -1.160
H 1.366 -2.663 0.360
H 1.879 -2.415 1.996
H 2.075 0.249 -0.831
H -1.017 -2.657 -2.334
H -0.771 -2.839 -0.602
H -1.974 -0.344 -1.892
H -2.879 -1.673 -1.208
H -1.329 -1.236 0.934
H -2.847 -0.406 0.705
H -1.819 1.613 0.023
H -0.193 1.042 -1.449
H 2.052 2.036 1.532
H 0.748 3.022 1.863

NC(=O)[C@H]1SCCCCC[C@H]1/C=N/O, C9H16N2O2S

Vibrational wavenumbers, cm⁻¹: 41, 55, 82, 95, 144, 154, 179, 205, 229, 261, 277, 302, 323, 340, 358, 396, 408, 414, 444, 500, 521, 541, 605, 650, 688, 715, 741, 798, 813, 820, 870, 903, 944, 968, 977, 984, 1008, 1047, 1098, 1109, 1116, 1129, 1138, 1170, 1202, 1226, 1243, 1264, 1280, 1291, 1306, 1319, 1331, 1340, 1375, 1390, 1398, 1401, 1414, 1436, 1469, 1486, 1492, 1498, 1516, 1606, 1691, 1751, 3019, 3022, 3036, 3038, 3057, 3060, 3066, 3067, 3068, 3082, 3113, 3131, 3158, 3588, 3731, 3845
Zero-point energy: 6.904 eV
Entropy at 298.15 K (vibrations below 60 cm^-1 counted as 60): 501.7 J/(mol K)
Rotational constants (GHz): 0.760, 0.478, 0.362

30
NC(=O)[C@H]1SCCCCC[C@H]1/C=N/O
N 0.992 -2.212 2.337
C 1.147 -1.672 1.106
O 2.239 -1.494 0.598
C -0.151 -1.362 0.348
S -1.481 -0.756 1.429
C -0.796 0.798 2.076
C -1.314 2.068 1.393
C -1.415 2.051 -0.129
C -0.103 2.033 -0.907
C 0.799 0.818 -0.693
C 0.091 -0.535 -0.929
C 0.826 -1.357 -1.948
N 0.174 -1.789 -2.953
O 1.010 -2.531 -3.804
H 1.819 -2.433 2.860
H 0.090 -2.213 2.777
H -0.551 -2.333 0.037
H 0.288 0.719 2.044
H -1.074 0.821 3.130
H -2.313 2.270 1.786
H -0.682 2.900 1.715
H -1.968 2.944 -0.430
H -2.036 1.203 -0.424
H -0.346 2.097 -1.971
H 0.469 2.933 -0.668
H 1.639 0.896 -1.385
H 1.251 0.842 0.295
H -0.896 -0.357 -1.358
H 1.883 -1.570 -1.820
H 0.412 -2.781 -4.512

NC(=O)[C@H]1SCCCCC[C@H]1/C=N\O, C9H16N2O2S

Vibrational wavenumbers, cm⁻¹: 51, 61, 68, 88, 171, 175, 183, 211, 227, 246, 269, 290, 316, 336, 368, 381, 410, 460, 483, 495, 528, 571, 628, 675, 694, 715, 764, 798, 820, 835, 861, 895, 899, 922, 941, 996, 1005, 1055, 1086, 1102, 1112, 1130, 1158, 1168, 1215, 1232, 1244, 1271, 1286, 1305, 1320, 1328, 1335, 1364, 1374, 1384, 1395, 1400, 1403, 1423, 1474, 1482, 1496, 1504, 1508, 1626, 1699, 1760, 3018, 3020, 3023, 3044, 3051, 3054, 3065, 3072, 3082, 3098, 3106, 3109, 3199, 3588, 3727, 3847
Zero-point energy: 6.917 eV
Entropy at 298.15 K (vibrations below 60 cm^-1 counted as 60): 499.6 J/(mol K)
Rotational constants (GHz): 0.703, 0.538, 0.440

30
NC(=O)[C@H]1SCCCCC[C@H]1/C=N\O
N 2.575 1.040 2.288
C 2.149 0.994 1.001
O 2.606 1.714 0.134
C 1.101 -0.079 0.714
S -0.226 0.105 1.958
C -1.460 -1.094 1.376
C -2.652 -0.473 0.655
C -2.421 0.148 -0.723
C -1.510 1.387 -0.753
C -0.093 1.140 -1.282
C 0.635 -0.094 -0.748
C 1.823 -0.408 -1.618
N 2.326 -1.564 -1.813
O 1.635 -2.554 -1.076
H 2.094 0.533 3.008
H 3.210 1.775 2.542
H 1.576 -1.044 0.906
H -1.811 -1.596 2.277
H -0.953 -1.847 0.771
H -3.084 0.287 1.311
H -3.406 -1.259 0.555
H -2.047 -0.613 -1.414
H -3.405 0.427 -1.102
H -1.958 2.138 -1.406
H -1.470 1.832 0.240
H -0.166 0.999 -2.364
H 0.524 2.023 -1.124
H -0.026 -0.955 -0.840
H 2.329 0.391 -2.142
H 2.104 -3.350 -1.332

NC(=O)[C@H]1SCCCCC[C@@H]1/C=N/O, C9H16N2O2S

Vibrational wavenumbers, cm⁻¹: 36, 50, 74, 100, 110, 143, 191, 217, 224, 237, 296, 311, 316, 356, 366, 379, 433, 439, 464, 475, 524, 558, 582, 649, 676, 704, 753, 788, 838, 860, 894, 910, 943, 945, 966, 986, 1005, 1041, 1080, 1090, 1114, 1140, 1146, 1170, 1209, 1218, 1244, 1249, 1275, 1287, 1308, 1329, 1339, 1360, 1367, 1388, 1399, 1411, 1414, 1437, 1460, 1484, 1488, 1497, 1514, 1620, 1701, 1767, 3023, 3027, 3036, 3037, 3043, 3062, 3066, 3073, 3081, 3088, 3094, 3100, 3120, 3581, 3710, 3846
Zero-point energy: 6.902 eV
Entropy at 298.15 K (vibrations below 60 cm^-1 counted as 60): 502.6 J/(mol K)
Rotational constants (GHz): 0.680, 0.592, 0.386

30
NC(=O)[C@H]1SCCCCC[C@@H]1/C=N/O
N -3.397 0.823 0.717
C -2.589 0.654 -0.365
O -2.903 1.011 -1.482
C -1.208 0.055 -0.055
S -1.416 -1.509 0.852
C -0.143 -1.379 2.133
C 1.314 -1.519 1.708
C 1.885 -0.328 0.923
C 2.043 -0.561 -0.578
C 0.801 -1.007 -1.343
C -0.402 -0.049 -1.357
C 0.030 1.311 -1.825
N 0.208 2.256 -0.993
O 0.668 3.412 -1.646
H -3.243 0.233 1.516
H -4.341 1.107 0.521
H -0.731 0.749 0.636
H -0.407 -2.182 2.822
H -0.292 -0.435 2.662
H 1.439 -2.445 1.142
H 1.887 -1.644 2.630
H 2.875 -0.092 1.316
H 1.281 0.563 1.101
H 2.807 -1.329 -0.725
H 2.436 0.353 -1.028
H 1.093 -1.168 -2.383
H 0.454 -1.973 -0.973
H -1.093 -0.427 -2.112
H 0.231 1.469 -2.882
H 0.711 4.051 -0.931

NC(=O)[C@H]1SCCCCC[C@@H]1/C=N\O, C9H16N2O2S

Vibrational wavenumbers, cm⁻¹: 37, 45, 64, 105, 148, 162, 193, 216, 237, 256, 298, 305, 334, 368, 381, 420, 433, 438, 454, 499, 537, 592, 634, 652, 673, 735, 751, 789, 835, 855, 868, 889, 918, 921, 954, 983, 1001, 1050, 1069, 1106, 1114, 1130, 1155, 1170, 1211, 1217, 1232, 1248, 1274, 1297, 1325, 1333, 1338, 1353, 1364, 1369, 1389, 1398, 1401, 1413, 1461, 1486, 1492, 1500, 1510, 1608, 1708, 1762, 3025, 3028, 3032, 3037, 3052, 3057, 3067, 3073, 3076, 3079, 3094, 3106, 3159, 3580, 3716, 3849
Zero-point energy: 6.912 eV
Entropy at 298.15 K (vibrations below 60 cm^-1 counted as 60): 497.1 J/(mol K)
Rotational constants (GHz): 0.708, 0.573, 0.359

30
NC(=O)[C@H]1SCCCCC[C@@H]1/C=N\O
N 3.456 -1.114 -0.381
C 2.172 -1.454 -0.660
O 1.860 -2.538 -1.113
C 1.102 -0.425 -0.264
S 1.666 1.272 -0.604
C 1.217 2.136 0.923
C -0.261 2.395 1.190
C -1.087 1.158 1.574
C -1.977 0.606 0.460
C -1.315 0.307 -0.881
C -0.245 -0.797 -0.910
C -0.772 -2.058 -0.284
N -1.626 -2.860 -0.786
O -2.024 -2.440 -2.069
H 3.687 -0.144 -0.255
H 4.167 -1.753 -0.687
H 1.033 -0.494 0.824
H 1.748 3.085 0.832
H 1.664 1.595 1.760
H -0.298 3.115 2.011
H -0.706 2.892 0.325
H -1.739 1.416 2.410
H -0.425 0.379 1.959
H -2.766 1.339 0.272
H -2.481 -0.293 0.823
H -0.874 1.215 -1.294
H -2.096 -0.006 -1.574
H -0.051 -1.020 -1.960
H -0.439 -2.353 0.705
H -2.591 -3.162 -2.347

NC(=O)[C@H]1SCO[C@H](Nc2nnsn2)[C@H]1/C=C\n1ncnn1, C9H11N9O2S2

Vibrational wavenumbers, cm⁻¹: 22, 25, 30, 44, 51, 60, 72, 106, 124, 128, 166, 209, 233, 244, 271, 302, 324, 365, 372, 395, 396, 453, 471, 514, 515, 535, 552, 580, 593, 621, 635, 663, 688, 711, 720, 724, 750, 758, 785, 797, 832, 858, 872, 889, 897, 944, 965, 1008, 1016, 1024, 1040, 1066, 1087, 1097, 1107, 1132, 1157, 1185, 1192, 1206, 1230, 1246, 1254, 1282, 1285, 1302, 1316, 1322, 1336, 1338, 1381, 1392, 1399, 1416, 1449, 1482, 1486, 1536, 1585, 1620, 1716, 1752, 3015, 3059, 3078, 3085, 3141, 3211, 3247, 3298, 3590, 3595, 3725
Zero-point energy: 6.432 eV
Entropy at 298.15 K (vibrations below 60 cm^-1 counted as 60): 609.4 J/(mol K)
Rotational constants (GHz): 0.336, 0.155, 0.125

33
NC(=O)[C@H]1SCO[C@H](Nc2nnsn2)[C@H]1/C=C\n1ncnn1
N -3.396 -0.372 1.664
C -2.393 -0.409 0.755
O -2.479 -1.018 -0.297
C -1.161 0.427 1.111
S -0.597 0.145 2.812
C 0.061 -1.509 2.479
O 1.066 -1.485 1.505
C 0.570 -1.191 0.199
N 1.654 -1.331 -0.716
C 2.103 -2.583 -1.038
N 3.359 -2.706 -1.589
N 3.610 -3.936 -1.892
S 2.312 -4.874 -1.490
N 1.387 -3.680 -0.902
C 0.008 0.231 0.126
C -0.375 0.561 -1.287
C -0.358 1.756 -1.875
N -0.003 2.978 -1.259
N 0.295 4.051 -1.982
C 0.537 4.944 -1.036
N 0.387 4.444 0.208
N 0.039 3.192 0.052
H -4.196 -0.953 1.489
H -3.206 -0.070 2.602
H -1.450 1.479 1.083
H 0.504 -1.870 3.403
H -0.756 -2.172 2.178
H -0.199 -1.919 -0.067
H 2.393 -0.650 -0.639
H 0.791 0.914 0.463
H -0.707 -0.257 -1.908
H -0.618 1.901 -2.910
H 0.818 5.960 -1.242